Conformers, calculated (gas phase, atoms numbered as in the SMILES, hydrogens last, from a machine-learned potential, ±0.1 kcal/mol)

c1nnc(C[C@H]2CCSc3nn[nH]c3C2)[nH]1

| conformer | shape | energy above the lowest (kcal/mol) |
| --- | --- | --- |
| 1 | N3-C4-C5-C6 78°; C4-C5-C6-C7 171°; hydrogen bond N13-H···N3 2.26 Å | 0.00 |
| 2 | N3-C4-C5-C6 -19°; C4-C5-C6-C7 -179° | 2.21 |
| 3 | N3-C4-C5-C6 -99°; C4-C5-C6-C7 -82° | 2.64 |
| 4 | N3-C4-C5-C6 -3°; C4-C5-C6-C7 168° | 3.04 |

CN(Cc1ccc(F)cc1)C(=O)CN

| conformer | shape | energy above the lowest (kcal/mol) |
| --- | --- | --- |
| 1 | C1-N2-C3-C4 73°; N2-C3-C4-C5 68°; C1-N2-C11-O12 -170°; N2-C11-C13-N14 176°; C11-C13-N14-H26 55° | 0.00 |
| 2 | C1-N2-C3-C4 -81°; N2-C3-C4-C5 -14°; C1-N2-C11-O12 -4°; N2-C11-C13-N14 -174°; C11-C13-N14-H26 71° | 0.76 |
| 3 | C1-N2-C3-C4 -77°; N2-C3-C4-C5 -68°; C1-N2-C11-O12 174°; N2-C11-C13-N14 -165°; C11-C13-N14-H26 -143°; hydrogen bond N14-H···O12 2.12 Å | 0.83 |